Isomers of C15H19NO, calculated (isolated molecules, 298.15 K, ±0.012 eV)

isomer,relative enthalpy (eV)
C=C[C@H]1CC[C@H](C(N)=O)[C@@H](c2ccccc2)C1,0.000
C=C[C@H]1CC[C@@H](C(N)=O)[C@H](c2ccccc2)C1,0.076
C=C[C@H]1CC[C@@H](C(N)=O)[C@@H](c2ccccc2)C1,0.083
C=C[C@H]1CC[C@H](C(N)=O)[C@H](c2ccccc2)C1,0.160